Acidities of O=C(CBr)CCO, calculated (gas phase, 298.15 K, from a machine-learned potential, ±1.8 kJ/mol)

| ion formed | atom | deprotonation enthalpy (kJ/mol) |
| --- | --- | --- |
| O=C([CH-]Br)CCO | C | 1452.4 |
| O=C([CH-]CO)CBr | C | 1458.0 |
| O=C(CBr)CC[O-] | O | 1506.1 |